## Isomers (computed, isolated molecules, 298.15 K)

### C12H15NOS (±3 kJ/mol)

| isomer | enthalpy above the lowest of these (kJ/mol) |
| --- | --- |
| CSN1CC[C@@H](c2ccccc2)CC1=O | 0 |
| CSC/C=C/c1cccc(NC(C)=O)c1 | 5 |
| CSCNC(=O)c1cccc(C2CC2)c1 | 48 |
| CSc1cccc(C(=O)NCC2CC2)c1 | 54 |
| C=CO[C@@H](/C=C\SC)c1ccc(N)cc1 | 151 |
| C=C[C@@H](N/C=C\Oc1ccccc1)SC | 185 |
| C=C[C@@H](Oc1ccccc1)S/C=C\CN | 185 |
| c1nocc1C[C@@H]1[C@@H]2CC[C@H]3CCS[C@@]312 | 224 |

### C14H20N6O2S (±1.4 kJ/mol)

| isomer | enthalpy above the lowest of these (kJ/mol) |
| --- | --- |
| CN(C)[C@@H]1C[C@H](CN)[C@@H](C(=O)c2scnc2Oc2cnn[nH]2)C1 | 0 |
| CN(C)[C@@H]1C[C@@H](CN)[C@@H](C(=O)c2scnc2Oc2cnn[nH]2)C1 | 11 |
| CN(C)[C@@H]1C[C@@H](CN)[C@H](C(=O)c2scnc2Oc2cnn[nH]2)C1 | 13 |
| CN(C)[C@@H]1C[C@H](CN)[C@H](C(=O)c2scnc2Oc2cnn[nH]2)C1 | 13 |

### C13H15NS (±3 kJ/mol)

| isomer | enthalpy above the lowest of these (kJ/mol) |
| --- | --- |
| CC(C)(C)c1ccc2ccc(S)nc2c1 | 0 |
| CC(C)(C)c1ccc2ccc(S)cc2n1 | 4 |
| CSc1ccc2ccc(C(C)C)cc2n1 | 5 |
| CSc1ccc2ccc(C(C)C)nc2c1 | 11 |
| CN(C)c1cscc1Cc1ccccc1 | 111 |
| CN(C)c1ccc(Cc2ccccc2)s1 | 113 |

### C15H27ClNOP (±1.2 kJ/mol)

| isomer | enthalpy above the lowest of these (kJ/mol) |
| --- | --- |
| CP(C)N1COC[C@@H]2CCC[C@@H]3CCC[C@@]3(Cl)C[C@@H]21 | 0 |
| CP(C)N1COC[C@@H]2CCC[C@@H]3CCC[C@]3(Cl)C[C@@H]21 | 0 |
| CP(C)N1COC[C@@H]2CCC[C@@H]3CCC[C@@]3(Cl)C[C@H]21 | 6 |
| CP(C)N1COC[C@@H]2CCC[C@@H]3CCC[C@]3(Cl)C[C@H]21 | 24 |

### C5H7FN2 (±1.5 kJ/mol)

| isomer | enthalpy above the lowest of these (kJ/mol) |
| --- | --- |
| CCc1cc(F)[nH]n1 | 0 |
| FCN1C=CNC=C1 | 69 |
| N#C[C@@H]1CCN(F)C1 | 147 |

### C9H14ClPSi (±2 kJ/mol)

| isomer | enthalpy above the lowest of these (kJ/mol) |
| --- | --- |
| CP(C)C[SiH2]c1ccc(Cl)cc1 | 0 |
| CP(C)[SiH2]Cc1ccc(Cl)cc1 | 1 |

### C10H10N4O2S (±1.1 kJ/mol)

| isomer | enthalpy above the lowest of these (kJ/mol) |
| --- | --- |
| CS(=O)(=O)c1ccc(/C=C/c2cn[nH]c2)nn1 | 0 |
| CS(=O)(=O)c1ccc(/C=C\c2cn[nH]c2)nn1 | 9 |

### C14H17NO2 (±1.1 kJ/mol)

| isomer | enthalpy above the lowest of these (kJ/mol) |
| --- | --- |
| COc1ccc(CC(=O)/N=C\C2CCC2)cc1 | 0 |
| COc1ccc(CC(=O)/N=C/C2CCC2)cc1 | 0 |